Vibrations (calculated, gas phase, harmonic):

CN[C@H]1C[C@@H]([Si](C)(C)CSC)[C@H]2NS[C@H](Cl)[C@]2(C#N)C1, C13H24ClN3S2Si:

Vibrational wavenumbers, cm⁻¹: 31, 42, 56, 75, 91, 94, 104, 113, 125, 129, 136, 146, 154, 171, 180, 190, 193, 206, 212, 217, 223, 247, 258, 272, 291, 305, 321, 340, 380, 397, 460, 481, 489, 512, 547, 611, 633, 674, 677, 694, 702, 719, 722, 733, 740, 759, 764, 782, 794, 804, 805, 849, 864, 871, 904, 967, 982, 988, 992, 1011, 1023, 1045, 1086, 1099, 1114, 1115, 1144, 1147, 1148, 1168, 1175, 1190, 1193, 1209, 1239, 1281, 1289, 1296, 1307, 1319, 1336, 1340, 1345, 1354, 1368, 1384, 1398, 1440, 1456, 1460, 1461, 1465, 1468, 1473, 1475, 1490, 1494, 1497, 1503, 1504, 1529, 2277, 2979, 2986, 3004, 3021, 3023, 3026, 3029, 3031, 3044, 3059, 3076, 3082, 3097, 3106, 3108, 3113, 3124, 3131, 3131, 3137, 3143, 3151, 3347, 3512
Zero-point energy: 227.0 kcal/mol
Entropy at 298.15 K (vibrations below 60 cm^-1 counted as 60): 684.0 J/(mol K)
Rotational constants (GHz): 0.284, 0.218, 0.158

CN[C@H]1C[C@@H]([Si](C)(C)CSC)[C@H]2NS[C@H](Cl)[C@@]2(C#N)C1, C13H24ClN3S2Si:

Vibrational wavenumbers, cm⁻¹: 26, 38, 47, 55, 64, 79, 88, 94, 100, 131, 140, 152, 153, 164, 176, 178, 181, 187, 199, 216, 220, 231, 239, 267, 292, 306, 326, 337, 388, 408, 452, 461, 503, 531, 558, 579, 623, 661, 675, 694, 707, 718, 736, 742, 755, 765, 773, 783, 801, 806, 820, 855, 865, 884, 900, 940, 949, 976, 982, 988, 1004, 1040, 1074, 1104, 1112, 1119, 1128, 1141, 1156, 1171, 1175, 1183, 1201, 1226, 1242, 1272, 1290, 1294, 1295, 1309, 1326, 1330, 1354, 1358, 1367, 1388, 1403, 1429, 1439, 1459, 1460, 1463, 1467, 1473, 1474, 1489, 1490, 1498, 1502, 1506, 1530, 2285, 2988, 2992, 3014, 3015, 3023, 3026, 3026, 3033, 3040, 3046, 3078, 3084, 3085, 3098, 3108, 3110, 3111, 3114, 3124, 3124, 3129, 3143, 3477, 3503
Zero-point energy: 226.6 kcal/mol
Entropy at 298.15 K (vibrations below 60 cm^-1 counted as 60): 698.6 J/(mol K)
Rotational constants (GHz): 0.290, 0.187, 0.162

CN[C@H]1C[C@]1(C)C(=O)n1nnnc1Cc1ccc(B(O)O)nc1, C13H17BN6O3:

Vibrational wavenumbers, cm⁻¹: 23, 24, 36, 48, 54, 85, 89, 98, 118, 128, 130, 175, 195, 233, 242, 254, 267, 278, 302, 311, 330, 355, 360, 405, 410, 442, 452, 466, 471, 536, 546, 568, 636, 644, 661, 679, 690, 712, 715, 735, 747, 771, 800, 812, 836, 843, 880, 912, 935, 960, 976, 986, 996, 1008, 1018, 1041, 1046, 1067, 1083, 1090, 1092, 1106, 1142, 1144, 1148, 1164, 1166, 1192, 1194, 1235, 1248, 1259, 1266, 1306, 1310, 1330, 1343, 1356, 1396, 1412, 1426, 1427, 1448, 1460, 1466, 1470, 1474, 1485, 1500, 1503, 1510, 1523, 1527, 1562, 1605, 1645, 1764, 2996, 3053, 3076, 3080, 3100, 3129, 3130, 3132, 3147, 3153, 3168, 3172, 3203, 3250, 3545, 3755, 3859
Zero-point energy: 197.7 kcal/mol
Entropy at 298.15 K (vibrations below 60 cm^-1 counted as 60): 636.2 J/(mol K)
Rotational constants (GHz): 0.376, 0.208, 0.162